## Calculated electron affinities of radicals (gas phase, 298.15 K, ±0.03 eV)

radical	anion	electron affinity (eV)
[CH2]C(=O)Oc1ccc2ccc(C(C)C)nc2c1	[CH2-]C(=O)Oc1ccc2ccc(C(C)C)nc2c1	2.338